Relaxed molecules, computed positions (Å). Atoms in the order of the SMILES, hydrogens last

# CC(=O)CC(=S)OCCc1ccccc1

| atom | x (Å) | y (Å) | z (Å) |
| --- | --- | --- | --- |
| C1 | -0.245 | -1.419 | 1.844 |
| C2 | -0.726 | -0.111 | 2.406 |
| O3 | -0.035 | 0.594 | 3.102 |
| C4 | -2.163 | 0.298 | 2.076 |
| C5 | -2.471 | 0.121 | 0.616 |
| S6 | -3.618 | -0.861 | 0.005 |
| O7 | -1.630 | 0.872 | -0.087 |
| C8 | -1.617 | 0.766 | -1.518 |
| C9 | -0.307 | 1.378 | -1.978 |
| C10 | 0.873 | 0.642 | -1.402 |
| C11 | 1.483 | 1.082 | -0.228 |
| C12 | 2.529 | 0.364 | 0.341 |
| C13 | 2.978 | -0.807 | -0.259 |
| C14 | 2.377 | -1.255 | -1.430 |
| C15 | 1.330 | -0.535 | -1.995 |
| H16 | -1.008 | -2.191 | 1.949 |
| H17 | -0.044 | -1.296 | 0.779 |
| H18 | 0.674 | -1.713 | 2.343 |
| H19 | -2.848 | -0.313 | 2.660 |
| H20 | -2.277 | 1.345 | 2.354 |
| H21 | -1.688 | -0.288 | -1.789 |
| H22 | -2.488 | 1.285 | -1.917 |
| H23 | -0.278 | 2.428 | -1.684 |
| H24 | -0.286 | 1.339 | -3.067 |
| H25 | 1.126 | 1.982 | 0.253 |
| H26 | 2.980 | 0.713 | 1.259 |
| H27 | 3.791 | -1.367 | 0.181 |
| H28 | 2.723 | -2.163 | -1.905 |
| H29 | 0.866 | -0.887 | -2.908 |

# C=C[C@H](S/C=C/c1ccc(C)cc1)C(F)(F)F

| atom | x (Å) | y (Å) | z (Å) |
| --- | --- | --- | --- |
| C1 | -4.106 | 1.640 | 1.020 |
| C2 | -2.909 | 1.922 | 0.510 |
| C3 | -2.724 | 2.566 | -0.826 |
| S4 | -1.962 | 1.447 | -2.049 |
| C5 | -0.609 | 0.785 | -1.152 |
| C6 | -0.395 | -0.538 | -1.118 |
| C7 | 0.768 | -1.199 | -0.525 |
| C8 | 0.730 | -2.580 | -0.326 |
| C9 | 1.795 | -3.249 | 0.266 |
| C10 | 2.935 | -2.562 | 0.673 |
| C11 | 4.097 | -3.277 | 1.301 |
| C12 | 2.978 | -1.180 | 0.465 |
| C13 | 1.921 | -0.509 | -0.127 |
| C14 | -1.973 | 3.883 | -0.720 |
| F15 | -0.736 | 3.723 | -0.227 |
| F16 | -2.616 | 4.724 | 0.100 |
| F17 | -1.862 | 4.491 | -1.899 |
| H18 | -4.201 | 1.155 | 1.979 |
| H19 | -5.017 | 1.884 | 0.489 |
| H20 | -2.008 | 1.665 | 1.053 |
| H21 | -3.694 | 2.811 | -1.259 |
| H22 | 0.082 | 1.491 | -0.712 |
| H23 | -1.147 | -1.190 | -1.551 |
| H24 | -0.148 | -3.134 | -0.633 |
| H25 | 1.738 | -4.320 | 0.412 |
| H26 | 3.852 | -4.317 | 1.505 |
| H27 | 4.387 | -2.804 | 2.238 |
| H28 | 4.967 | -3.258 | 0.643 |
| H29 | 3.859 | -0.626 | 0.763 |
| H30 | 1.999 | 0.557 | -0.293 |

# COCc1ccc(C(=O)OC)o1

| atom | x (Å) | y (Å) | z (Å) |
| --- | --- | --- | --- |
| C1 | -0.559 | 2.347 | 2.354 |
| O2 | 0.301 | 3.131 | 1.551 |
| C3 | 0.140 | 2.871 | 0.171 |
| C4 | 0.557 | 1.498 | -0.229 |
| C5 | 1.767 | 0.944 | -0.521 |
| C6 | 1.528 | -0.434 | -0.774 |
| C7 | 0.186 | -0.616 | -0.618 |
| C8 | -0.679 | -1.792 | -0.742 |
| O9 | -1.872 | -1.794 | -0.576 |
| O10 | 0.045 | -2.876 | -1.067 |
| C11 | -0.730 | -4.072 | -1.204 |
| O12 | -0.417 | 0.553 | -0.287 |
| H13 | -0.426 | 2.682 | 3.376 |
| H14 | -1.603 | 2.485 | 2.056 |
| H15 | -0.316 | 1.285 | 2.286 |
| H16 | 0.763 | 3.598 | -0.343 |
| H17 | -0.903 | 3.022 | -0.127 |
| H18 | 2.708 | 1.467 | -0.545 |
| H19 | 2.236 | -1.199 | -1.039 |
| H20 | -1.243 | -4.298 | -0.273 |
| H21 | -1.464 | -3.957 | -1.997 |
| H22 | -0.018 | -4.851 | -1.450 |